## Conformers of Cc1ccc(/C=C\C=N\c2ccncc2)cc1, calculated (gas phase, atoms numbered as in the SMILES, hydrogens last, machine-learned potential, ±0.1 kcal/mol)

| conformer | shape | ΔE (kcal/mol) |
| --- | --- | --- |
| 1 | C4-C5-C6-C7 -141°; C6-C7-C8-N9 -174°; C8-N9-C10-C11 46° | 0.00 |
| 2 | C4-C5-C6-C7 -141°; C6-C7-C8-N9 -174°; C8-N9-C10-C11 46° | 0.02 |
| 3 | C4-C5-C6-C7 -142°; C6-C7-C8-N9 -176°; C8-N9-C10-C11 43° | 0.04 |
| 4 | C4-C5-C6-C7 142°; C6-C7-C8-N9 174°; C8-N9-C10-C11 -136° | 0.07 |
| 5 | C4-C5-C6-C7 -141°; C6-C7-C8-N9 -175°; C8-N9-C10-C11 136° | 0.07 |